Calculated vibrations of C=CC(=O)CCC(N)=O, C6H9NO2 (isolated molecules, harmonic)

Harmonic vibrations (cm^-1): 35, 49, 114, 149, 204, 218, 314, 415, 432, 482, 528, 544, 559, 621, 664, 764, 768, 826, 957, 980, 983, 1003, 1025, 1072, 1132, 1193, 1223, 1257, 1308, 1336, 1399, 1415, 1452, 1465, 1486, 1632, 1668, 1731, 1764, 3043, 3077, 3089, 3140, 3160, 3188, 3252, 3572, 3708
Zero-point energy: 92.1 kcal/mol
Entropy at 298.15 K (vibrations below 60 cm^-1 counted as 60): 403.3 J/(mol K)
Rotational constants (GHz): 3.127, 0.939, 0.830